## Bond lengths and angles of OCC[C@@H]1CCc2c(/C=N/O)coc2[C@H]1/C=C\c1ccccc1, calculated (gas phase, atoms numbered as in the SMILES, hydrogens last)

bond,length (Å)
O1-C2,1.422
C2-C3,1.513
C3-C4,1.527
C4-C5,1.532
C5-C6,1.529
C6-C7,1.493
C7:C8,1.442
C8-C9,1.447
C9=N10,1.279
N10-O11,1.403
C8:C12,1.362
C12:O13,1.356
O13:C14,1.368
C14-C15,1.490
C15-C16,1.502
C16=C17,1.338
C17-C18,1.474
C18:C19,1.398
C19:C20,1.391
C20:C21,1.390
C21:C22,1.391
C22:C23,1.389
C15-C4,1.546
C23:C18,1.398
C14:C7,1.353
O1-H24,0.958
C2-H25,1.095
C2-H26,1.093
C3-H27,1.093
C3-H28,1.092
C4-H29,1.098
C5-H30,1.094
C5-H31,1.090
C6-H32,1.093
C6-H33,1.089
C9-H34,1.087
O11-H35,0.959
C12-H36,1.075
C15-H37,1.094
C16-H38,1.086
C17-H39,1.084
C19-H40,1.082
C20-H41,1.081
C21-H42,1.081
C22-H43,1.081
C23-H44,1.082

angle,value (degrees)
O1-C2-C3,107.6
C2-C3-C4,113.3
C3-C4-C5,112.1
C3-C4-C15,109.8
C5-C4-C15,110.8
C4-C5-C6,112.9
C5-C6-C7,108.9
C6-C7-C8,132.2
C6-C7-C14,122.0
C8-C7-C14,105.8
C7-C8-C9,129.6
C7-C8-C12,105.7
C9-C8-C12,124.6
C8-C9-N10,120.7